## Enthalpies of isomers of C6H6BrF3O, calculated (isolated molecules, 298.15 K, ±0.9 kJ/mol)

isomer	relative enthalpy (kJ/mol)
C=CO[C@H](/C=C\Br)C(F)(F)F	0.0
C=CO[C@H](/C=C/Br)C(F)(F)F	4.4